Geometry and vibrations of OCc1cscc1O, C5H6O2S, computed (gas phase, Å, at the energy minimum):

Frequencies (harmonic, cm-1): 102, 175, 238, 266, 360, 407, 419, 479, 558, 620, 633, 676, 741, 790, 800, 872, 890, 973, 1036, 1156, 1176, 1191, 1231, 1325, 1363, 1413, 1474, 1511, 1515, 1641, 3050, 3101, 3242, 3265, 3713, 3826
Zero-point energy: 2.866 eV
Entropy at 298.15 K (vibrations below 60 cm^-1 counted as 60): 356.4 J/(mol K)
Rotational constants (GHz): 3.412, 1.333, 1.000

14
OCc1cscc1O C5H6O2S
O -1.16 -1.37 -1.33
C -0.28 -1.52 -0.21
C 0.34 -0.21 0.17
C 1.65 -0.00 0.48
S 1.95 1.62 0.93
C 0.31 2.06 0.70
C -0.43 0.99 0.29
O -1.76 1.05 0.04
H -0.63 -1.08 -2.08
H 0.48 -2.27 -0.40
H -0.93 -1.88 0.59
H 2.45 -0.72 0.48
H -0.03 3.07 0.85
H -1.98 0.28 -0.50